Geometry and vibrations, computed (gas phase, Å, at the energy minimum)

**CCO[C@@H]1CO[C@@H](NC(C)=O)S[C@H]2CCCN[C@@H]21, C12H22N2O3S**

40
CCO[C@@H]1CO[C@@H](NC(C)=O)S[C@H]2CCCN[C@@H]21 C12H22N2O3S
H 0.6809 -4.2481 -2.6869
N -2.7127 0.8004 1.4343
H -3.5824 0.4682 1.0545
H 1.7343 1.2181 -1.4353
C -1.5164 0.5150 0.7101
H 0.7328 -1.7413 0.1701
H -4.0984 3.0932 3.3514
H 0.5547 -2.0442 -3.7740
O -1.4555 1.3193 -0.4440
H -0.6100 -3.6628 -0.6092
S -1.6089 -1.2434 0.2733
N 1.6435 -1.0515 -2.2343
H -4.8923 1.9297 2.2636
H 1.7381 -3.5891 -1.4348
C 0.4728 -0.5055 -1.5431
O 1.4568 0.4375 0.4372
C 1.3520 -2.2316 -3.0374
O -1.7237 2.3920 2.7076
H -0.3399 -0.2516 -2.2415
C 2.8474 0.9166 2.2894
H -0.6679 0.7107 1.3590
H 3.6362 1.5648 2.6685
C -2.7315 1.8035 2.3662
H 3.2052 -0.1109 2.2987
C -0.3034 -2.8992 -1.3259
H -1.1420 -2.7483 -2.0117
H 3.3221 1.2671 0.2096
H 0.1141 2.5731 0.0249
H 2.0391 -0.3295 -2.8222
H 2.2544 -2.5037 -3.5836
C 0.9282 0.7770 -0.8328
C -0.1673 1.8319 -0.7291
H -4.2339 1.3934 3.8119
H -0.2733 2.3358 -1.6891
H 2.0990 2.3577 0.8820
C 2.4643 1.3255 0.8890
C -4.0828 2.0755 2.9762
C 0.9174 -3.3511 -2.1133
C -0.0384 -1.5874 -0.5815
H 1.9875 0.9932 2.9521

Harmonic vibrations (cm^-1): 24, 26, 37, 44, 64, 70, 90, 107, 120, 167, 202, 214, 229, 252, 270, 293, 320, 323, 353, 365, 393, 405, 433, 455, 475, 481, 519, 545, 603, 624, 644, 729, 759, 812, 821, 826, 859, 868, 894, 929, 939, 971, 976, 984, 1004, 1008, 1027, 1045, 1060, 1078, 1115, 1119, 1124, 1162, 1164, 1167, 1171, 1181, 1193, 1200, 1230, 1242, 1256, 1283, 1291, 1297, 1311, 1324, 1334, 1362, 1367, 1378, 1383, 1394, 1402, 1406, 1413, 1419, 1427, 1445, 1476, 1485, 1492, 1493, 1494, 1496, 1498, 1508, 1512, 1531, 1534, 1759, 2937, 2950, 2970, 2993, 3024, 3025, 3034, 3044, 3049, 3055, 3077, 3085, 3096, 3100, 3107, 3130, 3130, 3135, 3139, 3169, 3523, 3632
Zero-point energy: 217.3 kcal/mol
Entropy at 298.15 K (vibrations below 60 cm^-1 counted as 60): 593.8 J/(mol K)
Rotational constants (GHz): 0.567, 0.263, 0.211

**CCO[C@@H]1CO[C@@H](NC(C)=O)S[C@H]2CCCN[C@H]21, C12H22N2O3S**

40
CCO[C@@H]1CO[C@@H](NC(C)=O)S[C@H]2CCCN[C@H]21 C12H22N2O3S
H 1.1461 2.8847 4.8686
C -1.4206 0.0265 -0.3884
C 0.7129 -0.5679 -2.0417
C 1.7029 -1.1926 -4.1773
C -2.9090 -0.2590 -0.1750
H 3.6144 -2.0149 -4.6038
H 2.3225 3.1649 3.5770
C -2.4050 -0.9266 2.1764
H -0.5039 -1.4626 1.6872
H 2.3322 -3.2305 -4.5429
H 2.2411 1.6430 -0.2489
C 0.8090 1.7150 3.1036
C 1.2721 2.9763 3.7906
C 2.5740 -2.2172 -4.8571
N -0.9911 -0.6202 1.9777
C 1.3202 1.1001 -0.4439
O 0.9901 1.8987 1.7077
H -3.3673 -0.5480 -1.1203
H 0.2833 0.2158 -2.6682
H 1.2883 -0.1027 1.3070
H 1.3896 0.8467 3.4324
H -1.3237 0.8490 -1.0998
H -4.1949 -1.4515 1.0840
H -1.2927 1.3054 1.2919
H -3.3801 0.6742 0.1488
H -2.8760 -0.0325 2.5962
H 0.6625 1.7487 -1.0297
H 2.4537 -2.1232 -5.9308
H 0.6922 3.8303 3.4453
O 1.6961 -0.0437 -1.1956
C -0.7759 0.3980 0.9542
O 1.3520 -0.1615 -4.7124
H -2.7458 -2.2859 0.5432
S -0.6436 -1.4223 -1.1718
C -3.1280 -1.3230 0.8938
N 1.3340 -1.5213 -2.8961
H 1.7656 -2.3163 -2.4572
H -0.2382 1.5050 3.3315
C 0.7229 0.7536 0.9168
H -2.4820 -1.7126 2.9270

Harmonic vibrations (cm^-1): 19, 36, 47, 50, 64, 81, 88, 131, 134, 156, 196, 215, 234, 250, 267, 288, 298, 316, 345, 379, 415, 436, 454, 483, 489, 505, 533, 565, 591, 604, 639, 656, 741, 788, 800, 816, 864, 879, 888, 918, 945, 961, 970, 991, 1003, 1013, 1053, 1058, 1060, 1084, 1103, 1116, 1139, 1145, 1147, 1160, 1179, 1182, 1187, 1210, 1236, 1247, 1255, 1279, 1287, 1307, 1309, 1326, 1332, 1345, 1355, 1369, 1376, 1390, 1394, 1399, 1405, 1412, 1414, 1442, 1477, 1486, 1486, 1492, 1496, 1500, 1504, 1506, 1508, 1530, 1539, 1770, 2989, 2998, 3008, 3018, 3020, 3028, 3032, 3047, 3054, 3054, 3058, 3072, 3078, 3090, 3092, 3127, 3128, 3129, 3132, 3171, 3480, 3634
Zero-point energy: 217.3 kcal/mol
Entropy at 298.15 K (vibrations below 60 cm^-1 counted as 60): 591.6 J/(mol K)
Rotational constants (GHz): 0.560, 0.231, 0.178

**C=C[C@@H](S/C=C\CC#N)C(C)C, C10H15NS**

27
C=C[C@@H](S/C=C\CC#N)C(C)C C10H15NS
H -2.1796 1.2541 -3.0450
H -1.3170 -3.6877 2.1274
H -0.1965 -0.1322 -2.7218
H -1.9744 1.9594 -1.3484
H 3.0173 2.2764 -1.8601
H 3.6098 1.0400 0.1605
C 1.9564 2.0850 -1.7033
C -1.6041 -1.1109 0.4860
C 2.5611 0.8303 0.3678
S 0.1038 -1.1111 0.1200
H 2.1804 1.6283 1.0085
H -3.2233 -1.7983 1.6073
C 0.2739 0.5291 -0.6849
C -2.1484 -1.8091 1.4875
H 2.1435 -0.0446 -1.5481
C -0.5339 0.5393 -1.9390
C 1.7688 0.7810 -0.9340
H -0.1046 1.2793 0.0138
H -2.2303 -0.5428 -0.1903
H 1.5451 2.9224 -1.1363
C -1.3540 -2.6453 2.4509
H 2.5039 -0.1025 0.9240
H -0.3237 -2.2880 2.4964
N -2.3914 -2.5890 4.8560
C -1.6217 1.2878 -2.1207
C -1.9253 -2.6153 3.7986
H 1.4640 2.0644 -2.6732

Harmonic vibrations (cm^-1): 18, 37, 55, 62, 98, 108, 157, 186, 197, 230, 239, 276, 302, 353, 356, 389, 407, 448, 460, 522, 586, 650, 695, 775, 794, 866, 931, 934, 938, 939, 958, 967, 977, 991, 1020, 1048, 1113, 1141, 1183, 1200, 1214, 1234, 1251, 1284, 1314, 1319, 1353, 1376, 1383, 1408, 1426, 1460, 1468, 1493, 1496, 1510, 1517, 1656, 1684, 2300, 3018, 3033, 3035, 3042, 3050, 3084, 3104, 3110, 3128, 3131, 3141, 3152, 3167, 3190, 3238
Zero-point energy: 142.1 kcal/mol
Entropy at 298.15 K (vibrations below 60 cm^-1 counted as 60): 508.5 J/(mol K)
Rotational constants (GHz): 1.491, 0.354, 0.307

**C=CCSSCS(C)(=O)=O, C5H10O2S3**

20
C=CCSSCS(C)(=O)=O C5H10O2S3
H 2.5418 2.0362 1.1116
S 1.7769 1.6352 -1.0356
H -0.1756 -1.2730 -2.8001
H 1.4463 -1.0817 -2.0915
H 0.3396 3.2834 1.1206
H -1.4452 2.0910 2.2808
H -2.1018 -2.2126 0.5139
C 0.3821 -0.9052 -1.9389
H 1.6627 0.4889 1.0816
C -0.5711 1.5675 1.9206
C 0.4125 2.2166 1.2973
H -1.9279 -0.5454 -0.1109
O 0.0801 -3.2909 -0.9808
C -1.7951 -1.6010 -0.3316
O 0.6145 -1.4707 0.6200
H -0.5088 0.5003 2.0889
S 0.0491 0.8595 -1.7525
S -0.0759 -1.9325 -0.5505
C 1.6289 1.5327 0.7846
H -2.3332 -1.8985 -1.2273

Harmonic vibrations (cm^-1): 36, 53, 85, 92, 136, 168, 185, 212, 246, 283, 317, 326, 366, 412, 446, 512, 525, 600, 682, 738, 739, 780, 854, 887, 950, 963, 973, 981, 1019, 1104, 1125, 1177, 1228, 1233, 1268, 1325, 1350, 1371, 1405, 1442, 1460, 1467, 1478, 1685, 3048, 3059, 3064, 3139, 3142, 3149, 3166, 3167, 3174, 3240
Zero-point energy: 94.4 kcal/mol
Entropy at 298.15 K (vibrations below 60 cm^-1 counted as 60): 466.2 J/(mol K)
Rotational constants (GHz): 1.290, 0.621, 0.526

**Oc1ccc(C2CC2)[nH]1, C7H9NO**

18
Oc1ccc(C2CC2)[nH]1 C7H9NO
C -1.3660 0.6668 1.9665
C 0.0798 -0.3002 0.0897
N 0.1316 -0.6115 -1.2595
O 1.6532 -0.8351 -2.9962
C 1.3671 -0.0658 0.4933
H -0.6556 -0.7990 -1.8514
H -1.6931 -1.2412 0.9277
H -3.1823 0.7275 0.6845
H 2.5998 -0.8023 -3.1426
C -1.1989 -0.2837 0.8179
C 1.4210 -0.5657 -1.6856
H -1.7809 1.7195 0.0619
H 1.6661 0.1877 1.4956
H -1.9199 0.3217 2.8255
C -2.1185 0.9094 0.6903
H 3.3018 -0.1182 -0.6669
H -0.5373 1.3219 2.1853
C 2.2323 -0.2317 -0.6360

Harmonic vibrations (cm^-1): 50, 122, 169, 191, 269, 347, 393, 426, 492, 590, 640, 682, 695, 739, 798, 820, 838, 898, 937, 993, 1019, 1050, 1054, 1081, 1095, 1134, 1176, 1198, 1206, 1237, 1263, 1306, 1393, 1445, 1470, 1512, 1545, 1590, 1654, 3140, 3146, 3156, 3236, 3247, 3250, 3261, 3683, 3869
Zero-point energy: 93.6 kcal/mol
Entropy at 298.15 K (vibrations below 60 cm^-1 counted as 60): 377.0 J/(mol K)
Rotational constants (GHz): 4.612, 0.990, 0.858

**ON[C@@H]1CCN[C@@H](O)C1, C5H12N2O2**

21
ON[C@@H]1CCN[C@@H](O)C1 C5H12N2O2
O 0.4661 -0.2672 3.1508
H -1.4379 -1.1285 0.5480
C 0.5769 0.1299 -1.6871
C 1.0537 -0.6175 -0.4473
H -0.0739 -0.9196 3.6003
O 1.1695 1.4123 -1.6439
N 0.8148 -0.9401 1.9257
C -1.1066 -0.0919 0.6633
N -0.8624 0.2767 -1.7967
H -2.5799 0.7034 -0.7130
H 0.9056 -0.4100 -2.5801
H -1.5773 0.3142 1.5591
H 0.7370 0.9493 0.9903
H 0.7931 -1.6730 -0.5551
H 1.8301 -0.9402 1.9498
H 0.7374 1.9282 -2.3299
H -1.2233 1.7692 -0.4004
C 0.4037 -0.0798 0.8183
C -1.5024 0.7268 -0.5590
H -1.2658 -0.5994 -2.1014
H 2.1415 -0.5428 -0.3916

Harmonic vibrations (cm^-1): 94, 140, 159, 219, 277, 323, 350, 371, 384, 463, 499, 524, 557, 723, 754, 825, 854, 905, 914, 944, 1002, 1019, 1035, 1055, 1112, 1130, 1156, 1180, 1219, 1259, 1268, 1293, 1323, 1340, 1363, 1383, 1398, 1399, 1426, 1446, 1478, 1490, 1497, 1500, 1505, 3014, 3016, 3026, 3040, 3055, 3088, 3094, 3107, 3467, 3536, 3820, 3840
Zero-point energy: 116.7 kcal/mol
Entropy at 298.15 K (vibrations below 60 cm^-1 counted as 60): 382.4 J/(mol K)
Rotational constants (GHz): 2.941, 1.089, 0.925